Enthalpies of isomers of C11H14N2O2S, computed (gas phase, 298.15 K, ±0.3 kcal/mol)

isomer: ΔH relative to the lowest isomer listed (kcal/mol)
CC(=O)c1cc([C@H](O)[C@@H]2CNCS2)ccn1: 0.6
CC(=O)c1cc([C@H](O)[C@H]2CNCS2)ccn1: 0.0